Bond dissociation enthalpies, computed (isolated molecules, 298.15 K, ±0.02 eV)

N#CC1CCC(C#N)CC1

bond	radicals formed	bond dissociation enthalpy (eV)
C-C	[C]#N + N#CC1CC[CH]CC1	5.212
C-H	N#CC1[CH]CC(C#N)CC1 + [H]	4.389
C-H	N#C[C]1CCC(C#N)CC1 + [H]	3.965

N#CC1CCC(C(F)(F)F)CC1

bond	radicals formed	bond dissociation enthalpy (eV)
C-F	N#CC1CCC([C](F)F)CC1 + [F]	5.542
C-C	[C]#N + FC(F)(F)C1CC[CH]CC1	5.192
C-H	N#CC1[CH]CC(C(F)(F)F)CC1 + [H]	4.369
C-H	N#CC1C[CH]C(C(F)(F)F)CC1 + [H]	4.366
C-C	N#CC1CC[CH]CC1 + F[C](F)F	4.343
C-H	N#CC1CC[C](C(F)(F)F)CC1 + [H]	4.340
C-H	N#C[C]1CCC(C(F)(F)F)CC1 + [H]	3.945

N#CC1CCC(F)CC1

bond	radicals formed	bond dissociation enthalpy (eV)
C-C	[C]#N + FC1CC[CH]CC1	5.240
C-F	N#CC1CC[CH]CC1 + [F]	5.014
C-H	N#CC1[CH]CC(F)CC1 + [H]	4.382
C-H	N#CC1C[CH]C(F)CC1 + [H]	4.381
C-H	N#CC1CC[C](F)CC1 + [H]	4.303
C-H	N#C[C]1CCC(F)CC1 + [H]	3.955

NC(=O)C1CCC(C(N)=O)CC1

bond	radicals formed	bond dissociation enthalpy (eV)
N-H	[NH]C(=O)C1CCC(C(N)=O)CC1 + [H]	4.875
C-H	NC(=O)C1[CH]CC(C(N)=O)CC1 + [H]	4.328
C-N	[NH2] + NC(=O)C1CCC([C]=O)CC1	4.278
C-H	NC(=O)[C]1CCC(C(N)=O)CC1 + [H]	4.036
C-C	N[C]=O + NC(=O)C1CC[CH]CC1	3.767

NC(=O)C1CCC(CO)CC1

bond	radicals formed	bond dissociation enthalpy (eV)
N-H	[NH]C(=O)C1CCC(CO)CC1 + [H]	4.856
O-H	NC(=O)C1CCC(C[O])CC1 + [H]	4.535
C-H	NC(=O)C1C[CH]C(CO)CC1 + [H]	4.295
C-H	NC(=O)C1[CH]CC(CO)CC1 + [H]	4.285
C-N	[NH2] + O=[C]C1CCC(CO)CC1	4.260
C-H	NC(=O)C1CC[C](CO)CC1 + [H]	4.237
C-H	NC(=O)C1CCC([CH]O)CC1 + [H]	4.132
C-O	[CH2]C1CCC(C(N)=O)CC1 + [OH]	4.081
C-H	NC(=O)[C]1CCC(CO)CC1 + [H]	4.013
C-C	N[C]=O + OCC1CC[CH]CC1	3.748
C-C	NC(=O)C1CC[CH]CC1 + [CH2]O	3.735

NC1CCC(C(F)(F)F)CC1

bond	radicals formed	bond dissociation enthalpy (eV)
C-F	NC1CCC([C](F)F)CC1 + [F]	5.550
C-C	NC1CC[CH]CC1 + F[C](F)F	4.390
N-H	[NH]C1CCC(C(F)(F)F)CC1 + [H]	4.377
C-H	NC1[CH]CC(C(F)(F)F)CC1 + [H]	4.338
C-H	NC1C[CH]C(C(F)(F)F)CC1 + [H]	4.334
C-H	NC1CC[C](C(F)(F)F)CC1 + [H]	4.327
C-H	N[C]1CCC(C(F)(F)F)CC1 + [H]	3.954
C-N	[NH2] + FC(F)(F)C1CC[CH]CC1	3.771